Calculated conformers (gas phase, atoms numbered as in the SMILES, hydrogens last, ±0.4 kJ/mol):

NCCNC(=O)[C@@H](N)O:

| conformer | shape | energy above the lowest (kJ/mol) |
| --- | --- | --- |
| 1 | H10-N1-C2-C3 74°; N1-C2-C3-N4 57°; C2-C3-N4-C5 135°; C3-N4-C5-O6 1°; N4-C5-C7-N8 36°; hydrogen bond O9-H···O6 1.99 Å | 0.0 |
| 2 | H10-N1-C2-C3 63°; N1-C2-C3-N4 -60°; C2-C3-N4-C5 99°; C3-N4-C5-O6 -2°; N4-C5-C7-N8 34°; hydrogen bond O9-H···O6 2.02 Å | 2.9 |
| 3 | H10-N1-C2-C3 61°; N1-C2-C3-N4 -179°; C2-C3-N4-C5 82°; C3-N4-C5-O6 2°; N4-C5-C7-N8 37°; hydrogen bond O9-H···O6 2.01 Å | 5.3 |
| 4 | H10-N1-C2-C3 58°; N1-C2-C3-N4 177°; C2-C3-N4-C5 -81°; C3-N4-C5-O6 -2°; N4-C5-C7-N8 35°; hydrogen bond O9-H···O6 2.01 Å | 5.9 |
| 5 | H10-N1-C2-C3 -72°; N1-C2-C3-N4 61°; C2-C3-N4-C5 86°; C3-N4-C5-O6 0°; N4-C5-C7-N8 -139°; hydrogen bond N8-H···O6 2.24 Å | 10.6 |

CC(C)(C)c1ccc(C(F)(F)F)c(CCO)c1:

| conformer | shape | energy above the lowest (kJ/mol) |
| --- | --- | --- |
| 1 | C1-C2-C5-C6 121°; C7-C8-C9-F10 5°; C8-C13-C14-C15 94°; C13-C14-C15-O16 62°; C14-C15-O16-H33 -68° | 0.0 |
| 2 | C1-C2-C5-C6 2°; C7-C8-C9-F10 125°; C8-C13-C14-C15 97°; C13-C14-C15-O16 68°; C14-C15-O16-H33 -171° | 2.9 |
| 3 | C1-C2-C5-C6 122°; C7-C8-C9-F10 6°; C8-C13-C14-C15 96°; C13-C14-C15-O16 179°; C14-C15-O16-H33 69° | 3.5 |
| 4 | C1-C2-C5-C6 178°; C7-C8-C9-F10 -114°; C8-C13-C14-C15 97°; C13-C14-C15-O16 177°; C14-C15-O16-H33 175° | 5.5 |
| 5 | C1-C2-C5-C6 -1°; C7-C8-C9-F10 -126°; C8-C13-C14-C15 -97°; C13-C14-C15-O16 -180°; C14-C15-O16-H33 64° | 6.4 |

COC(=O)c1cccc(C=O)c1C(C)(C)C:

| conformer | shape | energy above the lowest (kJ/mol) |
| --- | --- | --- |
| 1 | C1-O2-C3-O4 0°; O2-C3-C5-C6 59°; C8-C9-C10-O11 -28°; C9-C12-C13-C14 -152° | 0.0 |
| 2 | C1-O2-C3-O4 -3°; O2-C3-C5-C6 117°; C8-C9-C10-O11 27°; C9-C12-C13-C14 154° | 0.5 |

CC(C)(C)c1ccc(F)s1:

| conformer | shape | energy above the lowest (kJ/mol) |
| --- | --- | --- |
| 1 | C1-C2-C5-C6 0° | 0.0 |
| 2 | C1-C2-C5-C6 -180° | 4.1 |